**Calculated geometry and vibrations (isolated molecules, Å, at the energy minimum)**

CN(c1ncn[nH]1)[C@@H]1CNC[C@H]1C#N, C8H12N6

26
CN(c1ncn[nH]1)[C@@H]1CNC[C@H]1C#N C8H12N6
C -1.54 1.31 -1.64
N -0.49 0.59 -0.93
C 0.74 1.20 -0.87
N 1.15 2.16 -1.69
C 2.42 2.37 -1.25
N 2.82 1.63 -0.24
N 1.71 0.86 -0.01
C -0.91 -0.34 0.10
C -0.69 0.10 1.57
N 0.43 -0.73 2.02
C 0.15 -2.05 1.47
C -0.16 -1.70 0.01
C -0.94 -2.72 -0.68
N -1.58 -3.52 -1.21
H -2.03 2.06 -1.01
H -1.10 1.81 -2.49
H -2.28 0.60 -1.99
H 3.07 3.11 -1.70
H 1.65 0.26 0.81
H -1.97 -0.51 -0.07
H -0.45 1.16 1.65
H -1.60 -0.10 2.14
H 0.52 -0.74 3.03
H 1.01 -2.71 1.57
H -0.72 -2.53 1.93
H 0.77 -1.55 -0.53

Frequencies (harmonic, cm-1): 42, 64, 87, 117, 144, 147, 171, 215, 277, 321, 329, 342, 395, 502, 517, 547, 560, 640, 656, 666, 732, 813, 873, 892, 907, 917, 976, 982, 1001, 1033, 1047, 1073, 1091, 1102, 1113, 1141, 1158, 1186, 1204, 1222, 1254, 1260, 1280, 1297, 1310, 1321, 1342, 1367, 1406, 1433, 1442, 1451, 1474, 1504, 1514, 1522, 1530, 1555, 1640, 2295, 2999, 3009, 3011, 3088, 3105, 3107, 3116, 3124, 3172, 3268, 3428, 3550
Zero-point energy: 134.9 kcal/mol
Entropy at 298.15 K (vibrations below 60 cm^-1 counted as 60): 463.4 J/(mol K)
Rotational constants (GHz): 1.142, 0.527, 0.449

CS[C@@]1(P(C)C)NC[C@@H](OC(F)(F)F)C[C@H]1C#N, C10H16F3N2OPS

34
CS[C@@]1(P(C)C)NC[C@@H](OC(F)(F)F)C[C@H]1C#N C10H16F3N2OPS
C 0.55 3.19 0.46
S 1.35 1.82 -0.40
C 0.56 0.38 0.48
P 1.24 0.32 2.23
C 3.05 0.14 2.04
C 0.80 -1.39 2.73
N -0.87 0.50 0.67
C -1.66 0.69 -0.53
C -1.52 -0.57 -1.36
O -2.22 -0.39 -2.62
C -3.38 -1.04 -2.72
F -4.24 -0.72 -1.75
F -3.23 -2.37 -2.68
F -3.93 -0.72 -3.88
C -0.07 -0.82 -1.70
C 0.77 -0.86 -0.41
C 2.17 -1.09 -0.78
N 3.26 -1.30 -1.11
H 1.04 4.09 0.10
H -0.51 3.24 0.22
H 0.69 3.11 1.53
H 3.35 -0.76 1.51
H 3.47 0.11 3.05
H 3.46 1.01 1.53
H 1.06 -1.51 3.79
H -0.27 -1.54 2.63
H 1.33 -2.15 2.16
H -1.07 1.21 1.37
H -1.34 1.54 -1.14
H -2.70 0.83 -0.24
H -1.95 -1.42 -0.83
H 0.04 -1.77 -2.23
H 0.29 -0.02 -2.34
H 0.45 -1.72 0.19

Frequencies (harmonic, cm-1): 23, 29, 48, 57, 90, 100, 118, 136, 147, 161, 168, 181, 194, 211, 238, 247, 260, 274, 292, 306, 308, 350, 387, 414, 436, 443, 481, 520, 554, 571, 588, 632, 664, 688, 692, 730, 740, 745, 818, 832, 876, 888, 906, 926, 935, 965, 975, 980, 982, 1031, 1046, 1090, 1104, 1141, 1168, 1174, 1188, 1219, 1260, 1290, 1307, 1315, 1328, 1332, 1340, 1347, 1355, 1370, 1398, 1433, 1465, 1472, 1475, 1480, 1484, 1491, 1491, 1495, 1510, 2291, 3001, 3028, 3042, 3043, 3061, 3068, 3078, 3114, 3116, 3124, 3127, 3130, 3134, 3147, 3152, 3541
Zero-point energy: 164.5 kcal/mol
Entropy at 298.15 K (vibrations below 60 cm^-1 counted as 60): 608.2 J/(mol K)
Rotational constants (GHz): 0.621, 0.187, 0.181

CS[C@@]1(P(C)C)NC[C@H](OC(F)(F)F)C[C@@H]1C#N, C10H16F3N2OPS

34
CS[C@@]1(P(C)C)NC[C@H](OC(F)(F)F)C[C@@H]1C#N C10H16F3N2OPS
C -2.57 -2.34 -0.46
S -2.07 -1.10 0.75
C -0.82 -0.05 -0.17
P -1.84 0.88 -1.46
C -0.71 2.20 -2.05
C -2.86 1.94 -0.35
N -0.15 0.82 0.76
C 0.58 0.17 1.84
C 1.65 -0.75 1.28
O 2.67 0.03 0.62
C 3.82 0.13 1.29
F 4.64 0.91 0.61
F 4.42 -1.05 1.46
F 3.66 0.65 2.52
C 1.06 -1.71 0.26
C 0.22 -0.99 -0.81
C 1.09 -0.31 -1.78
N 1.79 0.15 -2.58
H -2.80 -1.88 -1.42
H -3.48 -2.80 -0.06
H -1.82 -3.12 -0.58
H -0.08 2.60 -1.25
H -1.35 3.00 -2.43
H -0.07 1.85 -2.86
H -3.49 1.33 0.29
H -3.50 2.54 -0.99
H -2.26 2.63 0.25
H -0.78 1.52 1.12
H -0.06 -0.44 2.49
H 1.05 0.94 2.44
H 2.10 -1.32 2.09
H 0.41 -2.40 0.79
H 1.86 -2.28 -0.22
H -0.31 -1.75 -1.40

Frequencies (harmonic, cm-1): 19, 36, 51, 61, 80, 90, 127, 136, 156, 165, 181, 188, 198, 210, 220, 249, 265, 286, 302, 319, 354, 361, 387, 394, 429, 448, 460, 489, 569, 596, 632, 658, 678, 691, 709, 719, 734, 772, 819, 846, 849, 878, 884, 910, 924, 963, 970, 971, 980, 993, 1016, 1042, 1097, 1121, 1133, 1174, 1182, 1249, 1263, 1284, 1302, 1315, 1331, 1335, 1346, 1356, 1369, 1388, 1407, 1429, 1463, 1470, 1471, 1478, 1480, 1489, 1494, 1496, 1510, 2291, 3002, 3025, 3038, 3040, 3065, 3082, 3093, 3106, 3115, 3120, 3121, 3130, 3144, 3150, 3170, 3566
Zero-point energy: 164.6 kcal/mol
Entropy at 298.15 K (vibrations below 60 cm^-1 counted as 60): 605.3 J/(mol K)
Rotational constants (GHz): 0.601, 0.221, 0.203

CS[C@@]1(P(C)C)NC[C@H](OC(F)(F)F)C[C@H]1C#N, C10H16F3N2OPS

34
CS[C@@]1(P(C)C)NC[C@H](OC(F)(F)F)C[C@H]1C#N C10H16F3N2OPS
C -2.46 0.13 1.85
S -1.28 1.31 1.15
C 0.10 0.24 0.55
P 1.41 -0.24 1.82
C 1.95 1.37 2.51
C 0.36 -0.79 3.22
N -0.41 -1.04 0.08
C -1.21 -1.01 -1.13
C -0.50 -0.32 -2.28
O 0.70 -1.08 -2.60
C 0.65 -1.78 -3.73
F 0.53 -1.00 -4.81
F -0.38 -2.64 -3.77
F 1.77 -2.47 -3.85
C -0.06 1.07 -1.89
C 0.78 1.03 -0.60
C 1.12 2.42 -0.25
N 1.37 3.53 -0.04
H -3.45 0.47 1.58
H -2.37 0.09 2.93
H -2.27 -0.85 1.43
H 2.46 1.14 3.45
H 1.11 2.03 2.72
H 2.65 1.87 1.86
H -0.25 0.03 3.60
H 1.02 -1.13 4.02
H -0.27 -1.62 2.92
H 0.37 -1.68 -0.03
H -2.14 -0.46 -0.93
H -1.46 -2.03 -1.40
H -1.14 -0.28 -3.17
H 0.51 1.52 -2.69
H -0.95 1.67 -1.71
H 1.72 0.51 -0.82

Frequencies (harmonic, cm-1): 20, 40, 51, 59, 89, 99, 123, 128, 142, 155, 172, 183, 195, 233, 253, 258, 262, 286, 313, 334, 344, 354, 382, 411, 446, 450, 504, 535, 564, 574, 593, 632, 664, 692, 702, 736, 740, 763, 831, 838, 857, 875, 909, 910, 927, 960, 972, 973, 977, 993, 1031, 1050, 1086, 1118, 1143, 1167, 1186, 1220, 1265, 1292, 1311, 1313, 1324, 1328, 1331, 1345, 1365, 1385, 1410, 1418, 1463, 1467, 1471, 1473, 1479, 1484, 1487, 1496, 1505, 2288, 3032, 3034, 3037, 3051, 3054, 3066, 3095, 3116, 3118, 3120, 3121, 3141, 3149, 3151, 3154, 3504
Zero-point energy: 164.6 kcal/mol
Entropy at 298.15 K (vibrations below 60 cm^-1 counted as 60): 603.9 J/(mol K)
Rotational constants (GHz): 0.575, 0.209, 0.200